## Effects of one substituent (computed, isolated molecules, 298.15 K, ±0.5 kcal/mol)

### Bond dissociation enthalpy

substituent     molecule              product                        bond dissociation enthalpy (kcal/mol)
phenyl          CC(=O)CSSCc1ccccc1    CC(=O)[CH]SSCc1ccccc1 + [H]    86.1
chloromethyl    CC(=O)CSSCCCl         CC(=O)[CH]SSCCCl + [H]         86.2
H               CSSCC(C)=O            CSS[CH]C(C)=O + [H]            87.0
fluoromethyl    CC(=O)CSSCCF          CC(=O)[CH]SSCCF + [H]          87.3
difluoromethyl  CC(=O)CSSCC(F)F       CC(=O)[CH]SSCC(F)F + [H]       87.3
methylsulfonyl  CC(=O)CSSCS(C)(=O)=O  CC(=O)[CH]SSCS(C)(=O)=O + [H]  89.0

substituent      molecule                product                          bond dissociation enthalpy (kcal/mol)
benzyl           COC1CN(Cc2ccccc2)CCO1   COC1[CH]N(Cc2ccccc2)CCO1 + [H]   92.2
acetyl           COC1CN(C(C)=O)CCO1      COC1[CH]N(C(C)=O)CCO1 + [H]      93.6
acetamido        COC1CN(NC(C)=O)CCO1     COC1[CH]N(NC(C)=O)CCO1 + [H]     93.8
hydroxymethyl    COC1CN(CO)CCO1          COC1[CH]N(CO)CCO1 + [H]          94.4
cyano            COC1CN(C#N)CCO1         COC1[CH]N(C#N)CCO1 + [H]         95.2
methoxycarbonyl  COC(=O)N1CCOC(OC)C1     COC(=O)N1[CH]C(OC)OCC1 + [H]     96.0
methylsulfonyl   COC1CN(S(C)(=O)=O)CCO1  COC1[CH]N(S(C)(=O)=O)CCO1 + [H]  96.6
methoxy          COC1CN(OC)CCO1          COC1[CH]N(OC)CCO1 + [H]          97.4

### Deprotonation enthalpy

substituent      molecule                        product                             deprotonation enthalpy (kcal/mol)
nitro            CC(=O)OC(N)C(=O)OC[N+](=O)[O-]  CC(=O)OC(N)C(=O)O[CH-][N+](=O)[O-]  347.6
formyl           CC(=O)OC(N)C(=O)OCC=O           CC(=O)OC(N)C(=O)O[CH-]C=O           351.2
acetyl           CC(=O)COC(=O)C(N)OC(C)=O        CC(=O)[CH-]OC(=O)C(N)OC(C)=O        353.4
carboxy          CC(=O)OC(N)C(=O)OCC(=O)O        CC(=O)OC(N)C(=O)O[CH-]C(=O)O        358.2
methylsulfonyl   CC(=O)OC(N)C(=O)OCS(C)(=O)=O    CC(=O)OC(N)C(=O)O[CH-]S(C)(=O)=O    360.2
methoxycarbonyl  COC(=O)COC(=O)C(N)OC(C)=O       COC(=O)[CH-]OC(=O)C(N)OC(C)=O       361.6
cyano            CC(=O)OC(N)C(=O)OCC#N           CC(=O)OC(N)C(=O)O[CH-]C#N           361.6
carbamoyl        CC(=O)OC(N)C(=O)OCC(N)=O        CC(=O)OC(N)C(=O)O[CH-]C(N)=O        367.8